Isomers, computed (gas phase, 298.15 K, ±0.9 kJ/mol)

C9H15F3N2

{"isomer": "C[C@@]1(NC(F)(F)F)C[C@H]2CCC[C@@H]2N1", "delta_h_relative_to_the_lowest_isomer_listed_kj_per_mol": 55}
{"isomer": "C[C@@]1(NC(F)(F)F)C[C@@H]2CCC[C@@H]2N1", "delta_h_relative_to_the_lowest_isomer_listed_kj_per_mol": 6}
{"isomer": "C[C@@]1(NC(F)(F)F)C[C@H]2CCC[C@H]2N1", "delta_h_relative_to_the_lowest_isomer_listed_kj_per_mol": 0}
{"isomer": "C[C@@]1(NC(F)(F)F)C[C@@H]2CCC[C@H]2N1", "delta_h_relative_to_the_lowest_isomer_listed_kj_per_mol": 47}

C7H9FOS2

{"isomer": "C[S@@](=O)[C@@H](F)Cc1cccs1", "delta_h_relative_to_the_lowest_isomer_listed_kj_per_mol": 0}
{"isomer": "C[S@@](=O)[C@H](F)Cc1cccs1", "delta_h_relative_to_the_lowest_isomer_listed_kj_per_mol": 0}